Calculated geometry (isolated molecules, Å, at the energy minimum):

**CN(/C=C\S(C)(=O)=O)CCN, C6H14N2O2S**

Rotational constants (GHz): 1.806, 0.607, 0.564

25
C6H14N2O2S
C -0.393 0.931 1.429
O 1.869 0.489 0.278
C -0.691 -1.001 -2.460
N -0.922 -0.996 0.000
S 1.327 0.808 1.577
H -0.834 1.770 1.945
C -1.588 -1.294 -1.251
H 0.136 -1.711 -2.472
H 1.067 -1.725 -0.189
H -1.886 -2.346 -1.256
H 0.388 -1.735 1.438
H -2.491 -0.683 -1.307
H 1.306 2.773 2.887
H -0.855 1.039 -2.480
C 0.157 -1.885 0.386
H 0.486 0.497 -1.720
H 2.856 2.465 2.064
C -1.169 0.188 0.598
N -0.129 0.335 -2.509
H -0.190 -2.909 0.241
H -1.270 -1.182 -3.367
H -2.163 0.570 0.391
H 1.480 3.123 1.131
O 1.737 0.003 2.695
C 1.774 2.477 1.952

**CN(/C=C/S(C)(=O)=O)CF, C5H10FNO2S**

Rotational constants (GHz): 2.425, 0.520, 0.492

20
C5H10FNO2S
H 2.299 -0.507 0.891
C 0.034 0.022 2.813
H -1.811 -1.123 -3.628
O -2.460 0.477 -1.368
C -0.311 0.335 0.472
H 2.452 0.564 2.293
O -0.839 1.439 -2.993
H -0.067 -1.226 -3.269
C 0.058 0.390 -0.819
N 0.521 0.418 1.551
S -1.186 0.436 -2.029
C -1.061 -1.129 -2.841
C 1.955 0.428 1.337
H -1.366 0.254 0.704
F 0.178 -1.352 3.012
H 1.072 0.485 -1.175
H -1.262 -1.919 -2.123
H -1.026 0.248 2.888
H 0.599 0.507 3.605
H 2.222 1.254 0.679

**CN(/C=C\S(C)(=O)=O)CF, C5H10FNO2S**

Rotational constants (GHz): 2.131, 0.747, 0.653

20
C5H10FNO2S
C -0.666 0.592 -0.962
H -0.743 -3.008 0.409
H -2.417 -0.509 -0.887
F 2.048 -0.266 0.318
O -2.868 -1.537 1.386
C -0.405 -2.305 1.164
C 1.278 1.792 -1.722
H -0.985 0.876 -1.958
N 0.517 1.195 -0.631
H 1.954 1.688 0.742
H 0.596 2.232 -2.444
H 0.583 -1.917 0.931
O -1.080 -0.051 2.244
H -0.414 -2.768 2.149
H 0.608 0.681 1.370
C 1.260 0.880 0.529
H 1.908 1.058 -2.226
C -1.528 -0.241 -0.337
S -1.558 -0.972 1.248
H 1.911 2.580 -1.322

**CN(/C=C\S(C)(=O)=O)C[SiH3], C5H13NO2SSi**

Rotational constants (GHz): 1.568, 0.704, 0.567

23
C5H13NO2SSi
H 0.009 -1.621 -1.986
H -2.419 0.352 -2.144
C 0.919 1.273 0.422
C -1.440 -0.724 0.215
H 3.798 -0.531 1.736
H -2.280 2.020 -1.571
S 1.605 -0.135 1.158
H 3.399 1.198 1.918
H -2.481 -0.860 0.522
H -0.481 -3.296 -0.267
H 3.703 0.507 0.285
H 1.551 2.145 0.493
N -1.336 0.613 -0.357
H -0.436 2.401 -0.650
H -3.368 0.886 -0.750
Si -0.960 -2.111 -0.994
O 1.114 -0.327 2.498
H -0.845 -0.776 1.124
C 3.306 0.324 1.279
O 1.520 -1.259 0.257
C -0.279 1.426 -0.203
C -2.407 0.988 -1.256
H -2.190 -2.493 -1.731

**CN(/C=C/S(C)(=O)=O)Cc1ccc([N+](=O)[O-])cc1, C11H14N2O4S**

Rotational constants (GHz): 0.816, 0.146, 0.132

32
C11H14N2O4S
H -2.110 0.611 0.485
C 0.253 1.500 0.993
O 5.240 -2.273 2.350
C 0.481 1.541 -1.468
H 1.303 2.211 -1.225
C -2.078 0.248 -1.574
H 2.807 1.778 1.875
O -3.955 -0.720 -0.100
C 1.893 -1.924 1.224
H 0.733 2.475 1.087
H 4.490 -0.013 2.288
H -1.598 0.258 -2.540
C 0.958 -0.924 1.000
H 1.665 -2.963 1.048
S -3.590 -0.588 -1.484
N -0.377 1.409 -0.310
C 1.278 0.414 1.237
O 3.821 -3.767 1.682
H -0.534 1.447 1.745
H -5.713 -0.022 -2.229
C 2.551 0.741 1.697
C 3.149 -1.563 1.688
C 3.500 -0.246 1.931
H -0.025 -1.191 0.634
C -4.762 0.505 -2.232
C -1.551 0.745 -0.433
N 4.146 -2.616 1.925
H -4.450 0.713 -3.251
H -0.085 1.968 -2.294
H 0.892 0.578 -1.783
H -4.824 1.416 -1.643
O -3.509 -1.748 -2.323

**CN(/C=C/[S@@](C)=O)CC(N)=O, C6H12N2O2S**

Rotational constants (GHz): 2.061, 0.431, 0.395

23
C6H12N2O2S
H -1.034 0.872 3.457
O -1.150 3.162 2.481
H 2.138 -1.817 -2.498
H -0.966 2.986 -0.042
N -0.546 0.962 -0.315
H 0.652 2.483 0.428
S 1.739 -2.309 -0.212
H 1.413 0.378 0.076
C -0.846 2.144 1.895
C -0.399 2.189 0.434
N -0.875 0.912 2.467
H -1.881 -0.041 -1.555
H 2.881 -3.366 -1.987
H -0.469 0.115 2.011
H -0.623 -1.816 -0.671
C 1.993 -2.739 -1.939
H 1.125 -3.287 -2.303
C 0.431 0.015 -0.210
C -1.890 0.534 -0.630
O 2.849 -1.394 0.152
H -2.324 -0.085 0.162
H -2.518 1.410 -0.770
C 0.300 -1.307 -0.429